Geometry and vibrations, calculated (isolated molecules, Å, at the energy minimum)

NC(=O)/C=C(/C(F)F)C1CC1, C7H9F2NO:

20
C7H9F2NO
N -1.985 -2.342 -1.732
C -1.112 -1.825 -0.822
O -0.742 -2.469 0.144
C -0.675 -0.444 -1.151
C 0.113 0.329 -0.390
C 0.475 1.696 -0.910
F 0.063 2.658 -0.034
F -0.120 1.974 -2.095
C 0.715 -0.076 0.898
C 0.375 0.655 2.182
C 1.753 0.759 1.611
H -2.373 -3.249 -1.547
H -2.361 -1.790 -2.477
H -1.033 -0.037 -2.087
H 1.550 1.810 -1.044
H 0.803 -1.143 1.008
H 0.219 0.037 3.051
H -0.257 1.525 2.107
H 2.039 1.713 1.195
H 2.552 0.218 2.092

Vibrational wavenumbers, cm⁻¹: 29, 61, 83, 144, 158, 165, 194, 251, 282, 325, 362, 481, 505, 570, 591, 627, 713, 748, 780, 818, 850, 885, 904, 942, 993, 1033, 1057, 1089, 1090, 1100, 1146, 1162, 1209, 1218, 1256, 1327, 1363, 1388, 1412, 1466, 1478, 1516, 1627, 1700, 1753, 3095, 3156, 3162, 3193, 3229, 3242, 3260, 3614, 3755
Zero-point energy: 98.0 kcal/mol
Entropy at 298.15 K (vibrations below 60 cm^-1 counted as 60): 439.8 J/(mol K)
Rotational constants (GHz): 1.455, 0.819, 0.563

NC(=O)/C=C(/C(N)=O)C1CC1, C7H10N2O2:

21
C7H10N2O2
N -1.153 0.261 -3.210
C -0.397 -0.288 -2.219
O -0.174 -1.483 -2.160
C 0.133 0.712 -1.253
C 0.483 0.454 0.013
C 1.102 1.615 0.758
N 1.647 1.301 1.959
O 1.148 2.740 0.294
C 0.338 -0.865 0.688
C -0.486 -0.976 1.956
C -0.969 -1.589 0.674
H -1.513 -0.343 -3.925
H -1.307 1.248 -3.272
H 0.271 1.729 -1.600
H 1.480 0.408 2.381
H 2.036 2.049 2.502
H 1.217 -1.494 0.638
H -0.992 -0.084 2.298
H -0.131 -1.630 2.739
H -0.938 -2.661 0.565
H -1.794 -1.105 0.174

Vibrational wavenumbers, cm⁻¹: 34, 55, 94, 115, 132, 150, 189, 245, 278, 290, 361, 391, 459, 527, 561, 574, 619, 662, 703, 764, 787, 813, 825, 909, 925, 941, 955, 1051, 1064, 1088, 1100, 1105, 1124, 1145, 1203, 1228, 1291, 1362, 1377, 1438, 1472, 1515, 1615, 1626, 1692, 1748, 1762, 3135, 3153, 3160, 3169, 3225, 3253, 3608, 3614, 3748, 3756
Zero-point energy: 106.1 kcal/mol
Entropy at 298.15 K (vibrations below 60 cm^-1 counted as 60): 448.8 J/(mol K)
Rotational constants (GHz): 1.534, 0.869, 0.600

NC(=O)/C=C(\C(N)=O)C1CC1, C7H10N2O2:

21
C7H10N2O2
N 0.308 -3.052 1.037
C 1.265 -2.131 0.827
O 2.400 -2.222 1.273
C 0.965 -0.946 -0.041
C -0.134 -0.203 -0.247
C -1.502 -0.529 0.285
N -2.248 0.550 0.612
O -1.950 -1.663 0.387
C -0.068 1.063 -1.036
C 1.214 1.786 -1.304
C 0.229 2.377 -0.336
H -0.644 -2.866 0.754
H 0.532 -3.801 1.667
H 1.885 -0.590 -0.486
H -3.171 0.392 0.973
H -1.882 1.480 0.542
H -0.812 1.131 -1.819
H 2.129 1.392 -0.892
H 1.317 2.256 -2.269
H 0.491 2.324 0.711
H -0.325 3.254 -0.636

Vibrational wavenumbers, cm⁻¹: 37, 54, 85, 119, 186, 221, 269, 282, 305, 350, 388, 448, 472, 557, 581, 604, 642, 673, 755, 772, 798, 810, 845, 876, 918, 931, 972, 1051, 1072, 1100, 1111, 1142, 1152, 1168, 1208, 1238, 1315, 1387, 1407, 1427, 1472, 1515, 1616, 1629, 1682, 1728, 1746, 3136, 3150, 3162, 3192, 3229, 3253, 3488, 3604, 3692, 3745
Zero-point energy: 106.9 kcal/mol
Entropy at 298.15 K (vibrations below 60 cm^-1 counted as 60): 435.5 J/(mol K)
Rotational constants (GHz): 1.467, 0.873, 0.590

NC(=O)/C=C(/F)C1CC1, C6H8FNO:

17
C6H8FNO
N -1.121 0.231 3.197
C -0.773 -0.180 1.942
O -1.005 -1.315 1.560
C -0.086 0.862 1.152
C 0.322 0.697 -0.110
F 0.932 1.750 -0.690
C 0.217 -0.461 -0.990
C 0.021 -0.234 -2.473
C 1.336 -0.731 -1.971
H -1.684 -0.394 3.743
H -1.084 1.198 3.456
H 0.106 1.821 1.612
H -0.273 -1.304 -0.533
H -0.026 0.789 -2.813
H -0.635 -0.926 -2.976
H 1.591 -1.767 -2.128
H 2.163 -0.038 -1.977

Vibrational wavenumbers, cm⁻¹: 46, 78, 156, 190, 225, 251, 263, 339, 395, 548, 580, 645, 674, 750, 755, 806, 841, 847, 914, 937, 988, 1053, 1072, 1088, 1094, 1153, 1206, 1214, 1221, 1322, 1360, 1463, 1472, 1511, 1628, 1708, 1757, 3157, 3160, 3193, 3240, 3247, 3260, 3610, 3749
Zero-point energy: 84.6 kcal/mol
Entropy at 298.15 K (vibrations below 60 cm^-1 counted as 60): 393.7 J/(mol K)
Rotational constants (GHz): 3.332, 0.981, 0.806

NC(=O)/C=C(\[SiH3])C1CC1, C6H11NOSi:

20
C6H11NOSi
N 2.022 -0.641 2.615
C 1.116 0.116 1.949
O 0.558 1.072 2.474
C 0.830 -0.277 0.556
C -0.058 0.434 -0.155
Si -0.953 1.932 0.587
C -0.433 0.070 -1.543
C -0.066 -1.238 -2.179
C -1.486 -0.997 -1.751
H 2.267 -0.381 3.552
H 2.511 -1.389 2.165
H 1.360 -1.127 0.140
H -0.063 3.060 0.899
H -1.802 2.379 -0.551
H -1.878 1.588 1.677
H -0.525 0.914 -2.215
H 0.152 -1.229 -3.236
H 0.511 -1.948 -1.608
H -2.235 -0.828 -2.509
H -1.828 -1.512 -0.866

Vibrational wavenumbers, cm⁻¹: 40, 74, 116, 129, 159, 192, 242, 310, 333, 386, 429, 482, 569, 631, 652, 692, 712, 746, 789, 837, 864, 883, 911, 914, 962, 979, 1013, 1042, 1054, 1081, 1105, 1134, 1150, 1203, 1234, 1285, 1411, 1417, 1473, 1513, 1628, 1648, 1735, 2184, 2268, 2280, 3146, 3149, 3155, 3162, 3234, 3247, 3615, 3756
Zero-point energy: 99.1 kcal/mol
Entropy at 298.15 K (vibrations below 60 cm^-1 counted as 60): 422.5 J/(mol K)
Rotational constants (GHz): 2.022, 0.964, 0.692

N/C=C(/C=O)C1CC1, C6H9NO:

17
C6H9NO
N 2.062 0.896 0.461
C 1.298 -0.053 1.061
C -0.002 -0.313 0.777
C -0.628 -1.377 1.543
O -1.792 -1.717 1.460
C -0.772 0.464 -0.224
C -0.260 0.559 -1.647
C -1.473 -0.265 -1.331
H 2.937 1.156 0.871
H 1.613 1.567 -0.134
H 1.809 -0.654 1.803
H 0.052 -1.890 2.253
H -1.288 1.338 0.153
H 0.653 0.031 -1.879
H -0.401 1.489 -2.179
H -1.371 -1.339 -1.345
H -2.437 0.106 -1.642

Vibrational wavenumbers, cm⁻¹: 63, 142, 162, 201, 242, 253, 356, 361, 488, 497, 600, 695, 732, 805, 831, 939, 941, 943, 1017, 1057, 1081, 1083, 1128, 1140, 1203, 1225, 1251, 1305, 1350, 1428, 1460, 1474, 1516, 1638, 1700, 1732, 2884, 3138, 3142, 3159, 3173, 3228, 3252, 3615, 3746
Zero-point energy: 89.2 kcal/mol
Entropy at 298.15 K (vibrations below 60 cm^-1 counted as 60): 375.6 J/(mol K)
Rotational constants (GHz): 2.523, 1.983, 1.170